Calculated conformers (gas phase, atoms numbered as in the SMILES, hydrogens last, machine-learned potential, ±0.4 kJ/mol)

OC[C@H]1CC[C@H]1c1ccc(Cl)cc1:

conformer	shape	relative energy (kJ/mol)
1	H14-O1-C2-C3 -76°; O1-C2-C3-C4 -49°; C5-C6-C7-C8 166°	0.0
2	H14-O1-C2-C3 74°; O1-C2-C3-C4 -173°; C5-C6-C7-C8 -154°	1.2
3	H14-O1-C2-C3 179°; O1-C2-C3-C4 70°; C5-C6-C7-C8 -14°	3.9
4	H14-O1-C2-C3 -58°; O1-C2-C3-C4 73°; C5-C6-C7-C8 -16°	4.6
5	H14-O1-C2-C3 -67°; O1-C2-C3-C4 -177°; C5-C6-C7-C8 9°	5.4

OC[C@H]1CC[C@@H]1c1ccc(Cl)cc1:

conformer	shape	relative energy (kJ/mol)
1	H14-O1-C2-C3 179°; O1-C2-C3-C4 -53°; C5-C6-C7-C8 133°	0.0
2	H14-O1-C2-C3 52°; O1-C2-C3-C4 -176°; C5-C6-C7-C8 126°	1.0
3	H14-O1-C2-C3 72°; O1-C2-C3-C4 -54°; C5-C6-C7-C8 135°	1.2
4	H14-O1-C2-C3 -178°; O1-C2-C3-C4 69°; C5-C6-C7-C8 -125°	4.9
5	H14-O1-C2-C3 61°; O1-C2-C3-C4 65°; C5-C6-C7-C8 -135°	5.7